# Conformers of COC(CN)(OC)C(N)=O, computed (isolated molecules, atoms numbered as in the SMILES, hydrogens last, machine-learned potential, ±0.4 kJ/mol)

conformer	shape	relative energy (kJ/mol)
1	C1-O2-C3-C4 -174°; O2-C3-C4-N5 56°; C3-C4-N5-H16 53°; O2-C3-O6-C7 58°; O2-C3-C8-N9 136°	0.0
2	C1-O2-C3-C4 -50°; O2-C3-C4-N5 -54°; C3-C4-N5-H16 171°; O2-C3-O6-C7 65°; O2-C3-C8-N9 1°	2.2
3	C1-O2-C3-C4 -65°; O2-C3-C4-N5 -166°; C3-C4-N5-H16 179°; O2-C3-O6-C7 -62°; O2-C3-C8-N9 -161°; hydrogen bond N9-H···N5 1.98 Å	8.1
4	C1-O2-C3-C4 -161°; O2-C3-C4-N5 173°; C3-C4-N5-H16 177°; O2-C3-O6-C7 97°; O2-C3-C8-N9 157°; hydrogen bond N9-H···N5 1.96 Å	12.9